## Calculated bond lengths and angles (isolated molecules, atoms numbered as in the SMILES, hydrogens last)

### Cc1ccc([C@@H](Cl)C[C@H]2CO2)cc1

bond	length (Å)
C1-C2	1.502
C2:C3	1.396
C3:C4	1.387
C4:C5	1.394
C5-C6	1.501
C6-Cl7	1.805
C6-C8	1.523
C8-C9	1.499
C9-C10	1.460
C10-O11	1.431
C5:C12	1.391
C12:C13	1.392
C13:C2	1.392
O11-C9	1.432

angle	value (degrees)
C1-C2-C3	120.8
C1-C2-C13	121.0
C3-C2-C13	118.1
C2-C3-C4	121.1
C3-C4-C5	120.4
C4-C5-C6	121.7
C4-C5-C12	118.8
C6-C5-C12	119.5
C5-C6-Cl7	110.6
C5-C6-C8	112.6
Cl7-C6-C8	109.2
C6-C8-C9	112.3
C8-C9-C10	121.2
C8-C9-O11	114.6

### Cc1ccc([C@@H](Cl)CCc2ccccc2)cc1

bond	length (Å)
C1-C2	1.502
C2:C3	1.397
C3:C4	1.386
C4:C5	1.395
C5-C6	1.500
C6-Cl7	1.810
C6-C8	1.521
C8-C9	1.531
C9-C10	1.505
C10:C11	1.394
C11:C12	1.392
C12:C13	1.390
C13:C14	1.392
C14:C15	1.390
C5:C16	1.390
C16:C17	1.393
C17:C2	1.391
C15:C10	1.396

angle	value (degrees)
C1-C2-C3	120.7
C1-C2-C17	121.2
C3-C2-C17	118.2
C2-C3-C4	121.1
C3-C4-C5	120.4
C4-C5-C6	121.6
C4-C5-C16	118.8
C6-C5-C16	119.6
C5-C6-Cl7	110.2
C5-C6-C8	112.9
Cl7-C6-C8	109.4
C6-C8-C9	114.1
C8-C9-C10	112.3
C9-C10-C11	120.9

### Cc1ccc([C@@H](Cl)CN)cc1

bond	length (Å)
C1-C2	1.502
C2:C3	1.392
C3:C4	1.392
C4:C5	1.391
C5-C6	1.499
C6-Cl7	1.804
C6-C8	1.530
C8-N9	1.448
C5:C10	1.395
C10:C11	1.387
C11:C2	1.397

angle	value (degrees)
C1-C2-C3	121.1
C1-C2-C11	120.8
C3-C2-C11	118.1
C2-C3-C4	120.9
C3-C4-C5	120.7
C4-C5-C6	119.7
C4-C5-C10	118.7
C6-C5-C10	121.5
C5-C6-Cl7	111.0
C5-C6-C8	112.2
Cl7-C6-C8	108.9
C6-C8-N9	116.5
C5-C10-C11	120.4
C10-C11-C2	121.2

### Cc1ccc(C[C@@H](Cl)C(=O)O)cc1

bond	length (Å)
C1-C2	1.502
C2:C3	1.393
C3:C4	1.390
C4:C5	1.393
C5-C6	1.506
C6-C7	1.519
C7-Cl8	1.792
C7-C9	1.516
C9=O10	1.200
C9-O11	1.342
C5:C12	1.395
C12:C13	1.389
C13:C2	1.395

angle	value (degrees)
C1-C2-C3	121.0
C1-C2-C13	120.9
C3-C2-C13	118.1
C2-C3-C4	121.2
C3-C4-C5	120.6
C4-C5-C6	121.3
C4-C5-C12	118.4
C6-C5-C12	120.2
C5-C6-C7	110.5
C6-C7-Cl8	110.7
C6-C7-C9	112.0
Cl8-C7-C9	106.2
C7-C9-O10	124.8
C7-C9-O11	111.4

### Cc1ccc(C[C@@H](Cl)CO)cc1

bond	length (Å)
C1-C2	1.503
C2:C3	1.394
C3:C4	1.390
C4:C5	1.394
C5-C6	1.505
C6-C7	1.524
C7-Cl8	1.805
C7-C9	1.518
C9-O10	1.411
C5:C11	1.394
C11:C12	1.390
C12:C2	1.394

angle	value (degrees)
C1-C2-C3	121.0
C1-C2-C12	120.9
C3-C2-C12	118.1
C2-C3-C4	121.1
C3-C4-C5	120.7
C4-C5-C6	121.0
C4-C5-C11	118.3
C6-C5-C11	120.6
C5-C6-C7	111.1
C6-C7-Cl8	108.8
C6-C7-C9	114.1
Cl8-C7-C9	108.0
C7-C9-O10	112.7
C5-C11-C12	120.9